## Computed vibrations (gas phase, harmonic)

### CO/C(CC#N)=N/CO, C5H8N2O2

Harmonic vibrations (cm^-1): 30, 81, 105, 156, 188, 223, 238, 302, 335, 356, 423, 441, 545, 658, 725, 849, 928, 956, 1028, 1061, 1084, 1115, 1186, 1212, 1230, 1246, 1317, 1370, 1390, 1422, 1480, 1483, 1492, 1508, 1552, 1724, 2301, 3054, 3065, 3090, 3105, 3147, 3148, 3181, 3837
Zero-point energy: 84.9 kcal/mol
Entropy at 298.15 K (vibrations below 60 cm^-1 counted as 60): 409.3 J/(mol K)
Rotational constants (GHz): 1.603, 1.506, 0.899

### CO/C(CC#N)=N\CO, C5H8N2O2

Harmonic vibrations (cm^-1): 44, 70, 103, 118, 162, 203, 232, 259, 312, 367, 397, 440, 500, 606, 742, 826, 935, 945, 1033, 1067, 1102, 1141, 1180, 1188, 1231, 1254, 1302, 1346, 1369, 1441, 1464, 1490, 1513, 1515, 1520, 1748, 2300, 3008, 3048, 3078, 3092, 3131, 3148, 3172, 3838
Zero-point energy: 84.3 kcal/mol
Entropy at 298.15 K (vibrations below 60 cm^-1 counted as 60): 417.8 J/(mol K)
Rotational constants (GHz): 2.875, 0.905, 0.756

### Cc1cnc(C(C)(C)C)c(OCc2ccc3cnoc3n2)c1, C17H19N3O2

Harmonic vibrations (cm^-1): 16, 28, 35, 58, 64, 93, 115, 143, 164, 202, 217, 227, 232, 252, 264, 280, 306, 318, 334, 346, 371, 388, 424, 429, 435, 454, 509, 512, 541, 554, 592, 605, 619, 625, 677, 701, 724, 770, 791, 796, 806, 838, 856, 888, 891, 900, 927, 949, 952, 956, 965, 966, 975, 992, 1021, 1049, 1053, 1056, 1066, 1090, 1133, 1141, 1201, 1217, 1219, 1230, 1245, 1246, 1271, 1304, 1306, 1310, 1320, 1332, 1352, 1382, 1392, 1399, 1416, 1419, 1426, 1443, 1481, 1489, 1494, 1495, 1497, 1502, 1506, 1509, 1511, 1512, 1533, 1537, 1604, 1645, 1649, 1654, 3030, 3033, 3039, 3042, 3058, 3098, 3102, 3108, 3109, 3116, 3130, 3134, 3138, 3140, 3162, 3193, 3202, 3217, 3250
Zero-point energy: 210.2 kcal/mol
Entropy at 298.15 K (vibrations below 60 cm^-1 counted as 60): 601.5 J/(mol K)
Rotational constants (GHz): 0.537, 0.165, 0.146

### OCC(CO)Oc1ccccc1, C9H12O3

Harmonic vibrations (cm^-1): 28, 59, 96, 123, 151, 178, 226, 280, 357, 367, 403, 421, 430, 443, 513, 566, 606, 622, 705, 764, 789, 840, 901, 910, 928, 982, 999, 1017, 1047, 1051, 1076, 1097, 1105, 1132, 1146, 1171, 1196, 1222, 1250, 1270, 1287, 1325, 1358, 1380, 1392, 1415, 1433, 1440, 1491, 1500, 1509, 1531, 1637, 1649, 3017, 3026, 3084, 3100, 3113, 3186, 3192, 3203, 3213, 3226, 3820, 3826
Zero-point energy: 125.5 kcal/mol
Entropy at 298.15 K (vibrations below 60 cm^-1 counted as 60): 445.2 J/(mol K)
Rotational constants (GHz): 1.466, 0.619, 0.494